Bonds broken and formed, computed (gas phase, 298.15 K, bond dissociation enthalpies in kJ/mol, machine-learned potential, ±2 kJ/mol):

NC(=O)c1coc(O)n1 + OO → NC(=O)O + Oc1coc(O)n1: ΔH -280.0 kJ/mol
  broken: C-C in NC(=O)c1coc(O)n1 461.0, O-O in OO 209.5
  formed: C-O in NC(=O)O 457.1, C-O in Oc1coc(O)n1 493.4

NC(=O)c1nc(N)co1 + O → NC(=O)O + Nc1cocn1: ΔH -8.9 kJ/mol
  broken: C-C in NC(=O)c1nc(N)co1 449.3, O-H in O 496.4
  formed: C-O in NC(=O)O 457.1, C-H in Nc1cocn1 497.5

NCc1coc(C=O)n1 + CCl → CCN + O=Cc1nc(Cl)co1: ΔH 21.8 kJ/mol
  broken: C-C in NCc1coc(C=O)n1 434.9, C-Cl in CCl 349.7
  formed: C-C in CCN 345.1, C-Cl in O=Cc1nc(Cl)co1 417.7

NCc1coc(Cl)n1 + ClCl → Cl + NCc1nc(Cl)oc1Cl: ΔH -102.3 kJ/mol
  broken: H-C in NCc1coc(Cl)n1 509.8, Cl-Cl in ClCl 242.0
  formed: H-Cl in Cl 431.1, C-Cl in NCc1nc(Cl)oc1Cl 423.0

NCc1coc(N)n1 + S → NCc1coc(S)n1 + N: ΔH 21.8 kJ/mol
  broken: C-N in NCc1coc(N)n1 481.5, S-H in S 380.5
  formed: C-S in NCc1coc(S)n1 391.6, N-H in N 448.6

NCc1coc(S)n1 + C → CSc1nc(CN)co1 + [H][H]: ΔH 50.8 kJ/mol
  broken: S-H in NCc1coc(S)n1 332.0, C-H in C 438.0
  formed: S-C in CSc1nc(CN)co1 283.8, H-H in [H][H] 435.4

NCc1nc(Br)co1 + CCl → Cc1nc(Br)co1 + NCCl: ΔH -29.0 kJ/mol
  broken: C-C in NCc1nc(Br)co1 443.9, C-Cl in CCl 349.7
  formed: C-C in Cc1nc(Br)co1 479.8, C-Cl in NCCl 342.8